Effects of one substituent (calculated, isolated molecules, 298.15 K, ±0.5 kcal/mol)

Bond dissociation enthalpy

substituent: molecule, product, bond dissociation enthalpy (kcal/mol)
- H: c1csc(-c2ccncn2)c1, [c]1cncnc1-c1cccs1 + [H], 113.6
- acetyl: CC(=O)c1nccc(-c2cccs2)n1, CC(=O)c1nc[c]c(-c2cccs2)n1 + [H], 114.0
- ethynyl: C#Cc1nccc(-c2cccs2)n1, C#Cc1nc[c]c(-c2cccs2)n1 + [H], 114.2
- methylsulfinyl: CS(=O)c1nccc(-c2cccs2)n1, CS(=O)c1nc[c]c(-c2cccs2)n1 + [H], 114.4
- 4-fluorophenyl: Fc1ccc(-c2nccc(-c3cccs3)n2)cc1, Fc1ccc(-c2nc[c]c(-c3cccs3)n2)cc1 + [H], 114.4
- mercapto: Sc1nccc(-c2cccs2)n1, Sc1nc[c]c(-c2cccs2)n1 + [H], 114.7
- dimethylamino: CN(C)c1nccc(-c2cccs2)n1, CN(C)c1nc[c]c(-c2cccs2)n1 + [H], 115.3

- dimethylamino: 3-dimethylaminopyridine (CN(C)c1cccnc1), CN(C)c1[c]nccc1 + [H], 104.2
- carbamoyl: 3-carbamoylpyridine (NC(=O)c1cccnc1), NC(=O)c1[c]nccc1 + [H], 104.6
- methylthio: 3-methylthiopyridine (CSc1cccnc1), CSc1[c]nccc1 + [H], 106.1
- methyl: 3-methylpyridine (Cc1cccnc1), Cc1[c]nccc1 + [H], 106.7
- H: pyridine (c1ccncc1), [c]1ccccn1 + [H], 107.3
- fluoro: 3-fluoropyridine (Fc1cccnc1), Fc1[c]nccc1 + [H], 108.1
- chloro: 3-chloropyridine (Clc1cccnc1), Clc1[c]nccc1 + [H], 108.5
- cyano: 3-cyanopyridine (N#Cc1cccnc1), N#Cc1[c]nccc1 + [H], 108.7

Proton affinity

substituent: molecule, product, proton affinity (kcal/mol)
- cyano: N#CN1CCOC(C=O)C1, N#CN1CC[OH+]C(C=O)C1, 182.7
- trifluoromethyl: O=CC1CN(C(F)(F)F)CCO1, O=CC1CN(C(F)(F)F)CC[OH+]1, 187.7
- fluoro: O=CC1CN(F)CCO1, O=CC1CN(F)CC[OH+]1, 188.2
- bromo: O=CC1CN(Br)CCO1, O=CC1CN(Br)CC[OH+]1, 189.9
- ethynyl: C#CN1CCOC(C=O)C1, C#CN1CC[OH+]C(C=O)C1, 190.7
- amino: NN1CCOC(C=O)C1, NN1CC[OH+]C(C=O)C1, 194.1
- benzyl: O=CC1CN(Cc2ccccc2)CCO1, O=CC1CN(Cc2ccccc2)CC[OH+]1, 198.1
- tert-butyl: CC(C)(C)N1CCOC(C=O)C1, CC(C)(C)N1CC[OH+]C(C=O)C1, 199.0